One bond to hydrogen stretched or pressed: calculated positions (Å) and forces (eV/Å, ±0.009); atoms in the order of the SMILES, hydrogens last

molecule	bond	relaxed length (Å)	length (Å)	force on H, away from its neighbour (eV/Å)	energy above the relaxed shape (eV)
O=CCOCOCB(O)O	C3–H13	1.090	1.002	3.761	0.152
C[S@@](=O)[C@@H]1CCC=C[C@@H]1C(C)(C)C	C13–H32	1.090	1.200	-2.637	0.160
N=C(N)CF	N3–H7	1.005	1.306	-5.749	1.175
CC(=O)CCOC(=O)OCCl	C4–H15	1.093	0.962	6.251	0.359
NC[C@@H]1CCC=C1O	C6–H18	1.079	1.403	-4.830	1.055
C=C[C@H]1C=C[C@H](C(=O)O)C=C1	C3–H15	1.097	1.425	-4.143	0.936
CC#CCSCCN	C7–H17	1.098	0.965	6.094	0.352
COCCOC(=S)CCl	C4–H15	1.089	0.957	6.463	0.372

O=CCOCOCB(O)O:

{"atoms": ["O", "C", "C", "O", "C", "O", "C", "B", "O", "O", "H", "H", "H", "H", "H", "H", "H", "H", "H"],
 "positions": [[-1.933, 3.687, 0.144], [-1.775, 2.741, -0.583], [-0.468, 1.985, -0.686], [-0.609, 0.797, -1.436], [-1.177, -0.249, -0.691], [-0.343, -0.706, 0.327], [0.848, -1.343, -0.153], [1.667, -1.844, 1.101], [2.854, -2.469, 0.895], [1.197, -1.653, 2.36], [-2.581, 2.376, -1.248], [-0.075, 1.794, 0.314], [0.186, 2.566, -1.175], [-2.097, 0.073, -0.197], [-1.383, -1.039, -1.415], [0.58, -2.181, -0.807], [1.434, -0.646, -0.757], [3.271, -2.733, 1.718], [0.347, -1.203, 2.33]],
 "forces": [[-0.001, 0.062, 0.037], [-0.081, -0.092, 0.005], [-2.292, -2.035, 1.779], [-0.04, -0.089, 0.017], [-0.019, 0.018, -0.032], [0.014, -0.004, 0.003], [-0.015, 0.014, -0.001], [0.0, 0.0, 0.012], [0.017, -0.008, 0.008], [-0.011, 0.006, -0.016], [0.002, 0.009, -0.005], [-0.054, -0.032, 0.035], [2.462, 2.165, -1.844], [0.011, -0.003, -0.005], [0.005, 0.0, 0.01], [0.004, -0.001, 0.0], [-0.004, -0.004, 0.001], [-0.011, 0.003, -0.009], [0.012, -0.005, 0.004]]}

C[S@@](=O)[C@@H]1CCC=C[C@@H]1C(C)(C)C:

{"atoms": ["C", "S", "O", "C", "C", "C", "C", "C", "C", "C", "C", "C", "C", "H", "H", "H", "H", "H", "H", "H", "H", "H", "H", "H", "H", "H", "H", "H", "H", "H", "H", "H", "H"],
 "positions": [[-1.888, -1.919, -2.51], [-1.71, -1.415, -0.794], [-1.16, -2.594, -0.072], [-0.35, -0.227, -1.047], [0.976, -0.937, -1.295], [1.985, 0.056, -1.861], [1.9, 1.389, -1.187], [0.918, 1.75, -0.357], [-0.259, 0.882, 0.027], [-0.25, 0.529, 1.552], [0.819, -0.49, 1.94], [-1.616, 0.01, 2.014], [0.018, 1.825, 2.329], [-2.62, -2.721, -2.508], [-0.942, -2.285, -2.901], [-2.26, -1.079, -3.094], [-0.646, 0.288, -1.967], [1.342, -1.359, -0.365], [0.849, -1.774, -1.98], [2.997, -0.346, -1.771], [1.813, 0.194, -2.935], [2.678, 2.11, -1.415], [0.941, 2.748, 0.06], [-1.154, 1.504, -0.099], [0.866, -0.561, 3.028], [1.805, -0.188, 1.583], [0.582, -1.48, 1.554], [-1.632, -0.025, 3.105], [-1.819, -0.999, 1.663], [-2.422, 0.669, 1.689], [1.038, 2.179, 2.193], [-0.146, 1.626, 3.501], [-0.666, 2.621, 2.026]],
 "forces": [[0.005, 0.024, 0.008], [-0.005, -0.022, -0.009], [-0.002, 0.008, -0.001], [-0.008, -0.012, 0.016], [0.01, -0.025, 0.002], [0.002, -0.031, -0.036], [0.023, 0.053, 0.005], [0.011, -0.023, -0.016], [-0.002, 0.064, -0.017], [-0.038, -0.021, 0.153], [0.027, -0.027, -0.011], [0.005, -0.021, 0.002], [-0.34, -0.432, 2.27], [-0.012, -0.019, 0.008], [0.006, -0.004, -0.003], [0.003, 0.004, -0.004], [-0.003, 0.009, -0.004], [-0.005, 0.002, 0.003], [-0.001, 0.016, 0.002], [-0.006, 0.012, 0.002], [0.003, 0.002, 0.019], [-0.021, -0.021, 0.007], [-0.003, 0.013, 0.011], [0.008, -0.015, 0.003], [-0.007, 0.006, -0.004], [-0.006, -0.001, 0.008], [-0.003, 0.009, -0.004], [0.002, 0.003, -0.021], [-0.002, 0.006, -0.004], [-0.003, 0.001, -0.001], [0.013, -0.014, 0.096], [0.376, 0.464, -2.569], [-0.028, -0.007, 0.092]]}

N=C(N)CF:

{"atoms": ["N", "C", "N", "C", "F", "H", "H", "H", "H", "H"],
 "positions": [[-0.977, -1.347, -0.285], [-0.192, -0.416, 0.097], [0.496, -0.5, 1.273], [-0.033, 0.898, -0.627], [1.188, 1.487, -0.334], [-1.431, -1.096, -1.158], [0.532, -1.689, 1.812], [1.324, 0.061, 1.36], [-0.815, 1.589, -0.312], [-0.085, 0.741, -1.702]],
 "forces": [[-0.064, -0.012, -0.128], [0.079, -0.451, 0.211], [-0.09, -4.584, 2.297], [0.034, 0.068, 0.056], [-0.002, 0.01, -0.017], [-0.018, -0.002, 0.023], [-0.122, 5.161, -2.537], [0.184, -0.172, 0.088], [-0.003, -0.004, -0.005], [0.002, -0.016, 0.012]]}

CC(=O)CCOC(=O)OCCl:

{"atoms": ["C", "C", "O", "C", "C", "O", "C", "O", "O", "C", "Cl", "H", "H", "H", "H", "H", "H", "H", "H", "H"],
 "positions": [[1.695, 0.837, 3.04], [1.705, -0.159, 1.913], [2.298, -1.213, 1.987], [0.937, 0.222, 0.668], [0.973, -0.88, -0.367], [0.328, -0.454, -1.584], [-0.994, -0.481, -1.548], [-1.688, -0.818, -0.628], [-1.441, -0.066, -2.751], [-2.834, 0.066, -2.841], [-3.37, 1.635, -2.201], [2.089, 1.794, 2.696], [2.292, 0.466, 3.866], [0.67, 1.011, 3.37], [1.315, 1.03, 0.308], [-0.093, 0.453, 0.945], [0.492, -1.782, 0.002], [1.99, -1.111, -0.661], [-3.34, -0.704, -2.271], [-3.076, 0.042, -3.894]],
 "forces": [[0.005, 0.017, 0.022], [-0.064, -0.103, 0.01], [0.03, -0.024, 0.022], [-2.369, -4.953, 2.221], [-0.038, -0.084, 0.067], [-0.001, 0.012, 0.003], [-0.025, 0.002, 0.027], [0.019, 0.004, -0.025], [0.008, -0.001, 0.002], [0.011, -0.018, 0.001], [-0.004, 0.008, 0.003], [-0.001, 0.011, -0.006], [0.001, 0.003, -0.007], [0.001, -0.006, -0.006], [2.471, 5.239, -2.349], [-0.042, -0.1, 0.048], [0.009, -0.01, -0.022], [-0.003, -0.004, -0.004], [-0.002, 0.003, -0.001], [-0.01, 0.004, -0.008]]}

NC[C@@H]1CCC=C1O:

{"atoms": ["N", "C", "C", "C", "C", "C", "C", "O", "H", "H", "H", "H", "H", "H", "H", "H", "H", "H", "H"],
 "positions": [[0.594, -2.271, 0.959], [-0.396, -1.548, 0.146], [-0.26, -0.053, 0.391], [-1.248, 0.8, -0.415], [-0.495, 2.104, -0.74], [0.948, 1.683, -0.676], [1.071, 0.51, -0.048], [2.224, -0.133, 0.243], [0.634, -3.247, 0.696], [0.329, -2.242, 1.936], [-1.425, -1.865, 0.34], [-0.179, -1.755, -0.904], [-0.383, 0.125, 1.468], [-1.474, 0.278, -1.347], [-2.189, 0.964, 0.11], [-0.783, 2.504, -1.712], [-0.715, 2.879, -0.001], [2.025, 2.456, -1.135], [1.973, -1.012, 0.584]],
 "forces": [[-0.006, -0.037, 0.008], [0.027, 0.015, -0.038], [-0.027, 0.044, -0.013], [0.011, -0.055, -0.002], [0.05, 0.234, -0.123], [3.168, 2.371, -1.42], [0.442, 0.035, -0.045], [-0.036, 0.0, 0.009], [0.0, 0.024, 0.0], [0.0, 0.003, 0.001], [0.001, 0.006, 0.006], [-0.005, 0.005, 0.015], [0.013, 0.009, -0.013], [0.011, 0.015, 0.005], [0.019, 0.025, -0.008], [0.002, -0.011, 0.007], [0.009, 0.009, 0.01], [-3.677, -2.689, 1.606], [-0.002, -0.003, -0.002]]}

C=C[C@H]1C=C[C@H](C(=O)O)C=C1:

{"atoms": ["C", "C", "C", "C", "C", "C", "C", "O", "O", "C", "C", "H", "H", "H", "H", "H", "H", "H", "H", "H", "H"],
 "positions": [[1.919, 2.119, 2.352], [0.956, 1.336, 1.868], [0.904, 0.836, 0.447], [1.0, -0.662, 0.42], [0.06, -1.467, -0.07], [-1.216, -0.959, -0.684], [-1.418, -1.559, -2.062], [-1.536, -0.947, -3.089], [-1.465, -2.908, -2.009], [-1.281, 0.535, -0.743], [-0.337, 1.329, -0.239], [1.913, 2.45, 3.38], [2.738, 2.448, 1.726], [0.141, 1.015, 2.51], [2.039, 1.376, -0.225], [1.892, -1.095, 0.857], [0.192, -2.541, -0.042], [-2.055, -1.342, -0.09], [-1.588, -3.208, -2.918], [-2.142, 0.965, -1.236], [-0.453, 2.403, -0.308]],
 "forces": [[-0.056, -0.008, 0.081], [0.418, 0.19, -0.251], [2.436, 1.109, -1.542], [0.276, 0.222, -0.091], [-0.052, 0.013, -0.044], [0.008, 0.003, -0.008], [0.001, -0.011, -0.072], [-0.002, -0.014, 0.042], [0.007, 0.029, 0.032], [0.037, -0.029, 0.003], [0.293, 0.099, -0.09], [-0.013, -0.005, 0.012], [-0.011, -0.012, -0.022], [-0.017, -0.033, -0.066], [-3.298, -1.57, 1.956], [-0.018, 0.016, 0.008], [-0.005, 0.015, 0.022], [0.001, -0.001, 0.006], [-0.005, -0.009, -0.019], [0.001, 0.006, 0.023], [0.0, -0.011, 0.018]]}

CC#CCSCCN:

{"atoms": ["C", "C", "C", "C", "S", "C", "C", "N", "H", "H", "H", "H", "H", "H", "H", "H", "H", "H", "H"],
 "positions": [[1.06, 2.284, 2.615], [1.245, 1.228, 1.625], [1.415, 0.351, 0.813], [1.572, -0.703, -0.178], [0.923, -0.258, -1.819], [-0.768, 0.203, -1.378], [-1.617, -0.952, -0.883], [-1.762, -1.958, -1.928], [0.921, 1.861, 3.608], [1.928, 2.941, 2.644], [0.186, 2.887, 2.376], [2.627, -0.919, -0.348], [1.101, -1.622, 0.168], [-0.721, 0.998, -0.636], [-1.191, 0.603, -2.299], [-2.608, -0.562, -0.641], [-1.243, -1.291, -0.06], [-2.273, -2.759, -1.585], [-0.844, -2.283, -2.207]],
 "forces": [[0.026, 0.014, 0.026], [0.002, -0.015, -0.006], [-0.004, 0.01, 0.012], [0.013, -0.011, -0.014], [-0.003, -0.001, 0.01], [-0.038, 0.054, -0.124], [-2.292, 2.144, -4.821], [0.003, -0.042, -0.144], [-0.003, 0.008, -0.017], [-0.02, -0.013, -0.005], [-0.004, 0.003, -0.001], [-0.018, 0.0, 0.007], [-0.003, -0.002, 0.001], [-0.001, 0.014, 0.012], [0.012, 0.021, -0.001], [-0.05, 0.059, -0.098], [2.4, -2.212, 5.147], [-0.013, -0.027, 0.019], [-0.011, -0.004, -0.001]]}

COCCOC(=S)CCl:

{"atoms": ["C", "O", "C", "C", "O", "C", "S", "C", "Cl", "H", "H", "H", "H", "H", "H", "H", "H", "H"],
 "positions": [[-1.236, -1.596, -2.402], [-0.81, -0.489, -1.64], [0.535, -0.612, -1.254], [0.902, 0.575, -0.413], [0.246, 0.42, 0.852], [0.383, 1.385, 1.748], [1.19, 2.785, 1.555], [-0.344, 1.017, 3.012], [0.478, -0.347, 3.818], [-1.154, -2.524, -1.829], [-0.646, -1.695, -3.318], [-2.276, -1.427, -2.663], [0.696, -1.536, -0.69], [1.189, -0.632, -2.135], [0.61, 1.391, -0.82], [1.978, 0.63, -0.245], [-1.355, 0.69, 2.78], [-0.348, 1.853, 3.698]],
 "forces": [[0.011, -0.015, -0.02], [0.005, 0.02, 0.017], [0.058, -0.083, 0.007], [1.957, -5.243, 2.596], [-0.049, -0.062, 0.135], [-0.001, -0.024, -0.05], [0.004, -0.004, -0.004], [-0.014, 0.012, 0.037], [-0.006, 0.003, -0.005], [0.005, 0.013, 0.001], [-0.01, 0.002, 0.021], [-0.002, 0.0, -0.002], [-0.001, -0.017, -0.005], [-0.012, -0.002, 0.001], [-1.988, 5.506, -2.739], [0.024, -0.097, 0.023], [0.017, 0.007, 0.001], [0.002, -0.015, -0.015]]}